Geometry, computed (gas phase, Å, at the energy minimum):

15
C7H5NOS
N -2.886 -1.116 0.598
H 3.616 1.357 -0.762
H -3.958 0.436 1.412
C 1.186 -0.960 -0.674
H 0.803 -1.952 -0.852
C -3.011 0.119 1.010
C 2.505 -0.533 -0.971
C -1.817 0.864 0.849
H -1.629 1.892 1.098
H 3.260 -1.165 -1.411
O -1.573 -1.221 0.141
C 2.717 0.776 -0.643
C 0.423 0.040 -0.124
C -0.956 -0.036 0.299
S 1.320 1.499 0.029

Structure: c1csc(-c2ccno2)c1

23
C10H12Si
H -1.363 1.665 0.003
H -4.240 -0.669 1.510
H -2.329 0.694 -2.646
C 1.920 0.913 -0.375
H 3.580 -0.719 2.090
C -2.657 -1.170 -0.036
C 1.462 -0.365 2.043
H 1.275 -0.859 2.986
H -0.078 -0.136 -2.889
H 3.984 0.424 -0.070
C -0.535 1.409 -0.661
Si -1.155 0.166 -1.921
C 0.617 0.846 0.122
H -0.605 0.128 1.732
H -1.999 -2.155 -1.770
C 2.756 -0.287 1.541
H 2.104 1.411 -1.319
H -0.241 2.322 -1.184
C 0.402 0.196 1.339
C -1.637 -1.429 -1.041
C 2.981 0.355 0.329
C -3.496 -0.889 0.785
H -0.747 -1.851 -0.570

Structure: C#CC[SiH2]Cc1ccccc1

26
C8H14F3N
C 0.145 -0.909 -0.883
H 2.109 -1.711 -0.649
H -1.136 3.160 0.859
H 1.360 0.686 -0.211
C 0.466 -0.333 1.455
F -2.120 -0.610 -1.546
C -1.271 -1.445 -0.942
H -0.530 1.940 1.977
H -1.325 2.778 -1.391
H 0.403 -0.672 -1.915
F -1.780 -1.729 0.264
H 0.415 2.458 -1.532
H -0.527 -0.376 1.899
C -0.568 1.998 -1.344
H 2.013 -1.872 1.691
H 0.375 -2.493 1.684
H 0.876 -2.958 -0.607
C 0.360 0.293 0.058
C 1.032 -1.751 1.236
H -0.776 1.283 -2.134
H 0.603 2.810 0.918
F -1.304 -2.589 -1.650
N -0.625 1.356 -0.040
C -0.403 2.365 0.985
C 1.107 -1.944 -0.290
H 1.099 0.264 2.109

Structure: CN(C)[C@H]1CCC[C@H]1C(F)(F)F

26
C8H14F3N
F -0.207 -1.660 2.328
H 1.973 2.241 -0.154
C 1.357 2.024 -1.042
N 0.923 0.635 -1.081
C 2.103 -0.208 -1.217
H 1.953 2.233 -1.928
H -1.879 0.242 2.036
C -2.110 0.389 0.981
H -0.244 -1.568 -0.929
F -0.417 -3.291 0.936
H -3.105 0.825 0.912
H -2.450 -0.837 -0.755
H 2.786 -0.108 -0.360
H -0.783 2.137 0.884
H -1.391 1.559 -0.672
C 0.084 -2.055 1.078
H 0.808 0.363 1.007
C 0.157 0.304 0.119
H 0.503 2.696 -1.042
C -1.042 1.246 0.315
C -0.468 -1.116 0.036
H 2.637 0.079 -2.120
H -2.448 -1.775 0.732
F 1.418 -2.171 1.014
H 1.825 -1.254 -1.306
C -1.985 -0.931 0.227

Structure: CN(C)[C@H]1CCC[C@@H]1C(F)(F)F

36
C12H19NO2S2
H 3.224 -1.035 1.791
H 3.758 0.069 0.523
C -1.470 -1.503 -0.604
C -1.487 -0.627 -1.686
H 0.493 1.188 3.102
C -3.792 -1.117 -0.199
C -2.676 0.016 -2.024
H -0.913 0.146 -4.424
H 1.398 -0.305 3.410
S -2.834 1.144 -3.360
H 0.091 0.734 0.625
C 3.344 0.015 1.531
O 0.925 -2.182 -1.273
C -2.609 -1.763 0.148
O -0.225 -3.471 0.531
H -0.578 -0.485 -2.249
H -4.694 -1.309 0.364
H 2.570 2.265 0.152
H -0.447 1.506 -3.364
H 4.064 0.461 2.218
C 2.013 0.755 1.609
C -1.186 1.138 -4.072
C 1.476 0.717 3.038
C -3.827 -0.236 -1.269
H 2.924 2.705 1.824
C 2.201 2.207 1.177
H 0.213 -1.383 1.877
S 0.064 -2.245 -0.138
H 1.261 2.760 1.233
C 1.003 0.126 0.647
H -2.569 -2.467 0.965
H -1.233 1.817 -4.920
H 2.148 1.253 3.708
H -4.753 0.258 -1.532
H 1.425 0.110 -0.358
N 0.700 -1.260 0.999

Structure: CSc1cccc(S(=O)(=O)NCC(C)(C)C)c1